Conformers, calculated (isolated molecules, atoms numbered as in the SMILES, hydrogens last, ±0.1 kcal/mol)

O=C1N[C@H](Cl)[C@@H]1C1CCC1

{"conformer": "1", "shape": "C4-C6-C7-C8 -171°", "delta_e_kcal_per_mol": 0.00}
{"conformer": "2", "shape": "C4-C6-C7-C8 79°", "delta_e_kcal_per_mol": 0.33}
{"conformer": "3", "shape": "C4-C6-C7-C8 82°", "delta_e_kcal_per_mol": 0.76}
{"conformer": "4", "shape": "C4-C6-C7-C8 -172°", "delta_e_kcal_per_mol": 1.06}
{"conformer": "5", "shape": "C4-C6-C7-C8 -52°", "delta_e_kcal_per_mol": 2.87}

O=C1N[C@H](Cl)[C@H]1[C@H]1CO1

{"conformer": "1", "shape": "C4-C6-C7-C8 -42°", "delta_e_kcal_per_mol": 0.00}
{"conformer": "2", "shape": "C4-C6-C7-C8 -156°", "delta_e_kcal_per_mol": 0.95}

O=C1N[C@H](Cl)[C@H]1OC(F)(F)F

{"conformer": "1", "shape": "C4-C6-O7-C8 -90°; C6-O7-C8-F9 58°", "delta_e_kcal_per_mol": 0.00}
{"conformer": "2", "shape": "C4-C6-O7-C8 -156°; C6-O7-C8-F9 64°", "delta_e_kcal_per_mol": 0.87}
{"conformer": "3", "shape": "C4-C6-O7-C8 43°; C6-O7-C8-F9 161°", "delta_e_kcal_per_mol": 2.12}
{"conformer": "4", "shape": "C4-C6-O7-C8 77°; C6-O7-C8-F9 -165°", "delta_e_kcal_per_mol": 2.18}

O=C1N[C@H](Cl)[C@@H]1OC(F)(F)F

{"conformer": "1", "shape": "C4-C6-O7-C8 100°; C6-O7-C8-F9 -53°", "delta_e_kcal_per_mol": 0.00}
{"conformer": "2", "shape": "C4-C6-O7-C8 -103°; C6-O7-C8-F9 49°", "delta_e_kcal_per_mol": 2.88}

O=C1N[C@H](F)[C@H]1C1CC1

{"conformer": "1", "shape": "C4-C6-C7-C8 72°", "delta_e_kcal_per_mol": 0.00}
{"conformer": "2", "shape": "C4-C6-C7-C8 -94°", "delta_e_kcal_per_mol": 0.88}
{"conformer": "3", "shape": "C4-C6-C7-C8 -44°", "delta_e_kcal_per_mol": 1.45}

O=C1N[C@H](F)[C@@H]1C1CC1

{"conformer": "1", "shape": "C4-C6-C7-C8 -75°", "delta_e_kcal_per_mol": 0.00}
{"conformer": "2", "shape": "C4-C6-C7-C8 167°", "delta_e_kcal_per_mol": 0.32}
{"conformer": "3", "shape": "C4-C6-C7-C8 39°", "delta_e_kcal_per_mol": 2.24}